# Conformers of CS[C@@]1(Cl)O[C@@H](C)CC[C@H](N)[C@@H]1C, computed (gas phase, atoms numbered as in the SMILES, hydrogens last, ±0.1 kcal/mol)

conformer	shape	energy above the lowest (kcal/mol)
1	C1-S2-C3-Cl4 -64°; C9-C10-N11-H26 156°	0.00
2	C1-S2-C3-Cl4 -68°; C9-C10-N11-H26 161°	0.17
3	C1-S2-C3-Cl4 -169°; C9-C10-N11-H26 157°	1.83
4	C1-S2-C3-Cl4 -67°; C9-C10-N11-H26 176°	1.95
5	C1-S2-C3-Cl4 -66°; C9-C10-N11-H26 58°	4.11